## Computed isomers (gas phase, 298.15 K)

### C5H7ClOS (±0.8 kJ/mol)

isomer: ΔH relative to the lowest isomer listed (kJ/mol)
C[S@](=O)C1=C[C@H]1CCl: 6
C[S@](=O)C1=C[C@@H]1CCl: 0

### C7H11F2NO (±0.9 kJ/mol)

O/N=C\[C@H]1CC[C@H](C(F)F)C1: 5
O/N=C\[C@H]1CC[C@@H](C(F)F)C1: 4
O/N=C/[C@H]1CC[C@H](C(F)F)C1: 1
O/N=C/[C@H]1CC[C@@H](C(F)F)C1: 0

### C13H19N3O3 (±3 kJ/mol)

N#CN1CCC(C#CO[C@H]2O[C@H]2CN)(CCO)CC1: 441
CCO[C@H]1CC[C@H](OC(=O)c2cncnc2NC)C1: 0

### C18H27NO3 (±1.3 kJ/mol)

COC(=O)[C@H]1CCCC[C@H]1/C(=C/[C@@H]1[C@@H]2C[C@@H]2C[C@@H]1C=O)CN: 17
COC(=O)[C@H]1CCCC[C@H]1/C(=C\[C@H]1[C@H]2C[C@H]2C[C@@H]1C=O)CN: 4
COC(=O)[C@H]1CCCC[C@H]1/C(=C/[C@H]1[C@H]2C[C@H]2C[C@@H]1C=O)CN: 0

### C4H7NO3S (±1.7 kJ/mol)

C=C[C@H]([N+](=O)[O-])[S@@](C)=O: 480
COCCC(=S)[N+](=O)[O-]: 465
C#CCNS(=O)(=O)CO: 310
CS(=O)(=O)[C@H]1N[C@@H]1C=O: 246
C[S@](=O)[C@](O)(C#N)CO: 200
C[C@](O)(C#N)S(C)(=O)=O: 150
NCSC(=O)CC(=O)O: 19
NC(=O)CC(=O)OCS: 0

### C6H9N3O (±0.8 kJ/mol)

N#CN1CC[C@H](/C=N\O)C1: 1
N#CN1CC[C@H](/C=N/O)C1: 0